# Bond lengths and angles of C=CN1CCN[C@@]1(B(O)O)[C@H](O)COC(F)(F)F, computed (isolated molecules, atoms numbered as in the SMILES, hydrogens last)

bond	length (Å)
C1=C2	1.339
C2-N3	1.389
N3-C4	1.451
C4-C5	1.512
C5-N6	1.465
N6-C7	1.482
C7-B8	1.607
B8-O9	1.349
B8-O10	1.363
C7-C11	1.538
C11-O12	1.410
C11-C13	1.508
C13-O14	1.441
O14-C15	1.338
C15-F16	1.321
C15-F17	1.338
C15-F18	1.336
C7-N3	1.489

angle	value (degrees)
C1-C2-N3	125.7
C2-N3-C4	118.6
C2-N3-C7	119.5
C4-N3-C7	109.6
N3-C4-C5	101.7
C4-C5-N6	101.8
C5-N6-C7	108.8
N6-C7-B8	107.3
N6-C7-C11	114.8
N6-C7-N3	102.2
B8-C7-C11	113.4
B8-C7-N3	112.3
C11-C7-N3	106.3
C7-B8-O9	118.4